Calculated bond dissociation enthalpies (gas phase, 298.15 K, machine-learned potential, ±3 kJ/mol)

C#CCNC(=O)Cc1ccc(N)cc1:

bond  radicals formed                   bond dissociation enthalpy (kJ/mol)
C-C   C#CCN[C]=O + [CH2]c1ccc(N)cc1     319
C-H   C#C[CH]NC(=O)Cc1ccc(N)cc1 + [H]   342
C-N   C#C[CH2] + [NH]C(=O)Cc1ccc(N)cc1  350
C-H   C#CCNC(=O)[CH]c1ccc(N)cc1 + [H]   368
N-H   C#CCNC(=O)Cc1ccc([NH])cc1 + [H]   381
C-N   C#CC[NH] + Nc1ccc(C[C]=O)cc1      410
C-C   C#CCNC([CH2])=O + Nc1cc[c]cc1     424
C-N   C#CCNC(=O)Cc1cc[c]cc1 + [NH2]     437
N-H   C#CC[N]C(=O)Cc1ccc(N)cc1 + [H]    455
C-H   C#CCNC(=O)Cc1[c]cc(N)cc1 + [H]    471
C-H   C#CCNC(=O)Cc1c[c]c(N)cc1 + [H]    474
C-C   [C]#C + [CH2]NC(=O)Cc1ccc(N)cc1   485
C-H   [C]#CCNC(=O)Cc1ccc(N)cc1 + [H]    558

CC(=O)NCNc1cccc(C(F)(F)F)c1:

bond  radicals formed                        bond dissociation enthalpy (kJ/mol)
C-N   [CH2]NC(C)=O + [NH]c1cccc(C(F)(F)F)c1  302
C-C   [CH3] + O=[C]NCNc1cccc(C(F)(F)F)c1     375
C-N   CC([NH])=O + [CH2]Nc1cccc(C(F)(F)F)c1  380
N-H   CC(=O)NC[N]c1cccc(C(F)(F)F)c1 + [H]    384
C-H   CC(=O)N[CH]Nc1cccc(C(F)(F)F)c1 + [H]   394
C-H   [CH2]C(=O)NCNc1cccc(C(F)(F)F)c1 + [H]  411
C-N   C[C]=O + [NH]CNc1cccc(C(F)(F)F)c1      412
C-N   CC(=O)NC[NH] + FC(F)(F)c1c[c]ccc1      434
N-H   CC(=O)[N]CNc1cccc(C(F)(F)F)c1 + [H]    453
C-C   CC(=O)NCNc1c[c]ccc1 + F[C](F)F         464
C-H   CC(=O)NCNc1[c]ccc(C(F)(F)F)c1 + [H]    471
C-H   CC(=O)NCNc1[c]c(C(F)(F)F)ccc1 + [H]    472
C-H   CC(=O)NCNc1c[c]cc(C(F)(F)F)c1 + [H]    473
C-H   CC(=O)NCNc1cc[c]c(C(F)(F)F)c1 + [H]    482
C-F   CC(=O)NCNc1cccc([C](F)F)c1 + [F]       509

CC(=O)Oc1cccnc1Cc1ccccc1:

bond  radicals formed                     bond dissociation enthalpy (kJ/mol)
C-O   C[C]=O + [O]c1cccnc1Cc1ccccc1       321
C-H   CC(=O)Oc1cccnc1[CH]c1ccccc1 + [H]   364
C-C   CC(=O)Oc1[c]nccc1 + [CH2]c1ccccc1   379
C-C   [CH2]c1ncccc1OC(C)=O + [c]1ccccc1   394
C-C   [CH3] + O=[C]Oc1cccnc1Cc1ccccc1     398
C-H   [CH2]C(=O)Oc1cccnc1Cc1ccccc1 + [H]  414
C-O   CC([O])=O + [c]1cccnc1Cc1ccccc1     426
C-H   CC(=O)Oc1cc[c]nc1Cc1ccccc1 + [H]    452
C-H   CC(=O)Oc1cccnc1Cc1c[c]ccc1 + [H]    470
C-H   CC(=O)Oc1cccnc1Cc1[c]cccc1 + [H]    471
C-H   CC(=O)Oc1cccnc1Cc1cc[c]cc1 + [H]    473
C-H   CC(=O)Oc1c[c]cnc1Cc1ccccc1 + [H]    474
C-H   CC(=O)Oc1[c]ccnc1Cc1ccccc1 + [H]    477

NC(=O)c1ccccn1:

bond  radicals formed          bond dissociation enthalpy (kJ/mol)
C-C   N[C]=O + [c]1ccccn1      418
C-N   [NH2] + O=[C]c1ccccn1    440
C-H   NC(=O)c1ccc[c]n1 + [H]   453
C-H   NC(=O)c1c[c]ccn1 + [H]   470
C-H   NC(=O)c1cc[c]cn1 + [H]   476
C-H   NC(=O)c1[c]cccn1 + [H]   484
N-H   [NH]C(=O)c1ccccn1 + [H]  487